# Bonds broken and formed, computed (isolated molecules, 298.15 K, bond dissociation enthalpies in kJ/mol, machine-learned potential, ±2 kJ/mol)

Cc1cnc(C=O)nc1 + O -> Cc1cnc(C(=O)O)nc1 + [H][H]: ΔH -15.6 kJ/mol
  broken: C-H in Cc1cnc(C=O)nc1 383.8, O-H in O 496.4
  formed: C-O in Cc1cnc(C(=O)O)nc1 460.4, H-H in [H][H] 435.4

Cc1cnc(CO)nc1 + C -> Cc1cnc(C(C)O)nc1 + [H][H]: ΔH 36.4 kJ/mol
  broken: C-H in Cc1cnc(CO)nc1 336.0, C-H in C 438.0
  formed: C-C in Cc1cnc(C(C)O)nc1 302.2, H-H in [H][H] 435.4

Cc1cnc(Cc2ccccc2)nc1 + ClCl -> CCl + Clc1cnc(Cc2ccccc2)nc1: ΔH -72.1 kJ/mol
  broken: C-C in Cc1cnc(Cc2ccccc2)nc1 441.1, Cl-Cl in ClCl 242.0
  formed: C-Cl in CCl 349.7, C-Cl in Clc1cnc(Cc2ccccc2)nc1 405.5

Cc1cnc(Cl)nc1 + [H][H] -> Cc1cncnc1 + Cl: ΔH -60.4 kJ/mol
  broken: C-Cl in Cc1cnc(Cl)nc1 391.9, H-H in [H][H] 435.4
  formed: C-H in Cc1cncnc1 456.6, Cl-H in Cl 431.1

Cc1cnc(F)nc1 + N -> CN + Fc1ncccn1: ΔH 57.4 kJ/mol
  broken: C-C in Cc1cnc(F)nc1 447.1, N-H in N 448.6
  formed: C-N in CN 352.4, C-H in Fc1ncccn1 485.9

Cc1cnc(S(C)(=O)=O)nc1 + S -> CS + CS(=O)(=O)c1ncccn1: ΔH 33.5 kJ/mol
  broken: C-C in Cc1cnc(S(C)(=O)=O)nc1 445.5, S-H in S 380.5
  formed: C-S in CS 311.1, C-H in CS(=O)(=O)c1ncccn1 481.4

Cc1cncnc1 + Br -> Cc1cncnc1Br + [H][H]: ΔH 49.8 kJ/mol
  broken: C-H in Cc1cncnc1 443.6, Br-H in Br 364.7
  formed: C-Br in Cc1cncnc1Br 323.1, H-H in [H][H] 435.4

Cc1ncc(C(C)(C)C)cn1 + F -> CF + CC(C)(C)c1cncnc1: ΔH 82.2 kJ/mol
  broken: C-C in Cc1ncc(C(C)(C)C)cn1 429.7, F-H in F 570.3
  formed: C-F in CF 461.5, C-H in CC(C)(C)c1cncnc1 456.3